## Geometry (calculated, isolated molecules, Å, at the energy minimum)

### CS[C@@H](CN)S(=O)(=O)[C@H]1CC[C@H](C#N)CS1, C9H16N2O2S3

Rotational constants (GHz): 0.793, 0.210, 0.197

32
CS[C@@H](CN)S(=O)(=O)[C@H]1CC[C@H](C#N)CS1
C 3.40 -0.91 0.28
N 4.44 -3.20 2.63
C 0.44 -1.56 0.31
H -0.54 -1.48 0.79
H -4.63 0.40 -0.80
C -1.40 3.28 0.41
H -2.93 0.61 -2.38
C 0.85 -0.20 -0.23
H -4.24 1.78 -0.05
C 2.84 -2.25 0.78
N -4.25 1.32 -0.95
H -2.58 2.23 -1.81
C 3.73 -2.79 1.81
H -2.18 -0.34 -0.20
O -0.59 -0.64 -2.39
H 3.43 -0.19 1.10
H 2.82 -2.95 -0.05
H -2.30 3.69 -0.03
H 1.47 -1.40 2.20
H 0.35 -2.26 -0.52
C -1.87 0.66 -0.52
C -2.91 1.24 -1.49
H -1.14 3.86 1.29
H -0.58 3.31 -0.30
H 1.08 -3.05 1.73
S 2.45 -0.25 -1.10
C 1.43 -2.09 1.35
S -0.34 0.41 -1.44
H 0.89 0.55 0.55
H 4.41 -1.04 -0.10
S -1.66 1.59 1.01
O 0.12 1.69 -1.89

### CS[C@@](CO)(c1ccc2c(c1)CCC2)c1nccc2ccncc12, C20H20N2OS

Rotational constants (GHz): 0.312, 0.189, 0.155

44
CS[C@@](CO)(c1ccc2c(c1)CCC2)c1nccc2ccncc12
H -2.19 -2.37 -4.30
H -3.03 1.36 0.80
C -0.70 -0.67 -0.93
C 1.72 -1.46 3.28
H 0.62 2.20 3.27
C 2.05 0.78 0.34
C -1.25 1.30 -2.84
H 2.33 -2.10 3.90
C 2.28 -0.74 2.20
C -0.75 -0.99 -2.28
N -0.45 -0.57 2.75
C -0.18 2.87 2.96
H -2.16 0.39 3.25
S -0.49 2.75 1.19
H -0.96 -3.15 -2.40
H -0.02 -0.39 -5.09
H -0.49 -1.43 -0.20
C -0.51 -2.32 -2.94
H 4.33 -1.41 2.46
H -0.67 -2.74 -5.10
H -2.64 -0.32 1.19
C 1.44 0.07 1.41
H -1.09 2.67 3.53
O -2.68 1.03 2.75
H -1.40 2.64 -1.18
C -1.13 -2.11 -4.34
H 0.14 3.89 3.12
H -0.11 -1.88 4.31
H 1.44 1.42 -0.29
H -1.76 -0.22 -5.27
C -1.02 -0.01 -3.24
N 3.33 0.72 0.04
C 3.66 -0.79 1.88
C -1.21 1.62 -1.49
H 5.17 -0.08 0.55
H 0.56 -2.51 -3.02
H -1.48 2.07 -3.57
C -0.92 0.66 -0.52
C -2.40 0.73 1.41
C 0.05 0.12 1.74
C 4.12 -0.06 0.82
C 0.38 -1.35 3.50
C -0.94 0.98 0.96
C -0.98 -0.61 -4.62

### CS[C@@H](CO)[C@@H]1C[C@H](Cl)C[C@@H]1CN, C9H18ClNOS

Rotational constants (GHz): 0.942, 0.376, 0.306

31
CS[C@@H](CO)[C@@H]1C[C@H](Cl)C[C@@H]1CN
H 1.29 -0.97 -0.77
C 0.69 -0.14 1.09
H -1.63 1.38 -0.33
H 0.05 -0.91 -2.98
N -3.21 0.25 -1.02
H -3.19 0.70 -1.93
H 2.76 -1.56 1.39
H 0.69 1.99 -0.50
C -0.10 -1.36 3.47
C 2.08 0.22 1.59
H 1.06 1.18 -3.29
H 0.82 -1.04 3.96
O 3.07 -0.68 1.14
H -0.02 0.60 1.48
H -1.03 -1.54 -0.95
C -0.53 -0.11 -2.51
C -0.78 -0.48 -1.04
H 2.08 0.29 2.68
C -1.90 0.33 -0.38
H 2.37 1.20 1.20
H -2.01 -0.03 0.64
C 1.03 1.14 -1.09
H -0.86 -0.59 3.55
H 2.12 1.22 -1.19
H -3.47 -0.72 -1.18
H -0.45 -2.26 3.95
Cl -0.65 2.64 -2.70
C 0.61 -0.19 -0.43
H -1.43 0.03 -3.10
S 0.19 -1.77 1.73
C 0.35 1.15 -2.47